Conformers (calculated, gas phase, atoms numbered as in the SMILES, hydrogens last, ±0.004 eV):

**C[C@H](N)C(=O)NCC(N)=O**

conformer,shape,relative energy (eV)
1,C1-C2-N3-H15 39°; C1-C2-C4-O5 -74°; C2-C4-N6-C7 -178°; C4-N6-C7-C8 81°; N6-C7-C8-N9 -66°; hydrogen bond N9-H···O5 2.02 Å,0.000
2,C1-C2-N3-H15 156°; C1-C2-C4-O5 -75°; C2-C4-N6-C7 -175°; C4-N6-C7-C8 -83°; N6-C7-C8-N9 63°; hydrogen bond N9-H···O5 2.01 Å,0.001
3,C1-C2-N3-H15 79°; C1-C2-C4-O5 -39°; C2-C4-N6-C7 175°; C4-N6-C7-C8 83°; N6-C7-C8-N9 -63°; hydrogen bond N9-H···O5 2.00 Å,0.018
4,C1-C2-N3-H15 80°; C1-C2-C4-O5 -41°; C2-C4-N6-C7 179°; C4-N6-C7-C8 -81°; N6-C7-C8-N9 67°; hydrogen bond N9-H···O5 2.01 Å,0.019

**N[C@H](S)C(=O)NCS**

conformer,shape,relative energy (eV)
1,H9-N1-C2-S3 -76°; N1-C2-S3-H12 -158°; N1-C2-C4-O5 170°; C2-C4-N6-C7 -172°; C4-N6-C7-S8 76°,0.000
2,H9-N1-C2-S3 -74°; N1-C2-S3-H12 55°; N1-C2-C4-O5 150°; C2-C4-N6-C7 175°; C4-N6-C7-S8 -76°,0.062
3,H9-N1-C2-S3 169°; N1-C2-S3-H12 -51°; N1-C2-C4-O5 -41°; C2-C4-N6-C7 172°; C4-N6-C7-S8 -75°,0.064
4,H9-N1-C2-S3 -171°; N1-C2-S3-H12 168°; N1-C2-C4-O5 -155°; C2-C4-N6-C7 -177°; C4-N6-C7-S8 76°,0.094

**N[C@]12CCCC[C@H]1CC2**

conformer,shape,relative energy (eV)
1,H10-N1-C2-C3 52°; N1 on C2 axial; C9 on C2 axial; C8 on C7 axial,0.000
2,H10-N1-C2-C3 -58°; N1 on C2 axial; C9 on C2 axial; C8 on C7 axial,0.045
3,H10-N1-C2-C3 -61°,0.095
4,H10-N1-C2-C3 -60°,0.164
5,H10-N1-C2-C3 59°,0.197

**N[C@]12CCCC[C@@H]1CC2**

conformer,shape,relative energy (eV)
1,H10-N1-C2-C3 43°; N1 on C2 axial; C9 on C2 equatorial; C8 on C7 equatorial,0.000
2,H10-N1-C2-C3 -66°,0.178